Cube of single atoms of H and N, H16N2, computed

Start (Å):
H (0.99, -0.02, -0.11); H (2.03, -0.15, 0.06); H (2.25, 0.89, -0.01); H (2.17, 1.92, -0.04); H (1.29, 2.14, 0.09); H (0.37, 2.00, 0.11); H (-0.04, 1.45, -0.03); H (0.01, -0.13, 1.52); H (1.48, -0.11, 2.07); H (2.07, 0.37, 2.05); H (2.06, 1.29, 2.09); H (1.94, 2.11, 2.08); H (0.87, 2.08, 2.19); H (-0.04, 2.04, 2.11); H (-0.01, 0.99, 2.08); N (2.04, -0.04, 1.10); H (2.18, 2.08, 1.00); N (-0.11, 2.15, 1.05)

Relaxed: 2 H3N (ammonia) and 5 H2 (hydrogen)
Energy released: 3025 kJ/mol, ±2%